**Tautomeric equilibria, computed (isolated molecules, 298.15 K, ±0.02 eV)**

tautomer A: tautomer B; ΔH (A to B) (eV); ΔG (A to B) (eV)
N=C1C=Cc2cc(C(=N)O)oc2C1: NC(=O)c1cc2ccc(N)cc2o1; -1.504; -1.514
N=C1C=c2oc(C(N)=O)cc2=CC1: NC(=O)c1cc2ccc(N)cc2o1; -1.346; -1.328
N=C1C=Cc2cc(=C(N)O)oc2=C1: NC(=O)c1cc2ccc(N)cc2o1; -1.832; -1.845
N=C1C=c2oc(C(=N)O)cc2=CC1: NC(=O)c1cc2ccc(N)cc2o1; -1.849; -1.853
CC(C)(C)N1CCN(C(=N)O)CC1: CC(C)(C)N1CCN(C(N)=O)CC1; -0.625; -0.631
COc1ccc(-c2cc(OC)[nH]n2)cc1: COc1ccc(-c2cc(OC)n[nH]2)cc1; -0.091; -0.090
COCN(C)C(O)=CS: COCN(C)C(=O)CS; -0.750; -0.783
COCN(C)C(O)C=S: COCN(C)C(=O)CS; -1.158; -1.183